Calculated conformers (gas phase, atoms numbered as in the SMILES, hydrogens last, ±0.4 kJ/mol)

**C[C@H]1CCC[C@H](C(=O)O)C1**

conformer	shape	ΔE (kJ/mol)
1	C5-C6-C7-O8 8°; C6-C7-O9-H22 -178°; C1 on C2 equatorial; C7 on C6 axial	0.00
2	C5-C6-C7-O8 -132°; C6-C7-O9-H22 178°; C1 on C2 equatorial; C7 on C6 axial	0.09
3	C5-C6-C7-O8 4°; C6-C7-O9-H22 2°; C1 on C2 equatorial; C7 on C6 axial	20.44
4	C5-C6-C7-O8 -128°; C6-C7-O9-H22 -2°; C1 on C2 equatorial; C7 on C6 axial	20.57
5	C5-C6-C7-O8 -110°; C6-C7-O9-H22 -178°	21.56

**C[C@H]1CCC[C@H](C(C)(C)C)C1**

conformer	shape	ΔE (kJ/mol)
1	C5-C6-C7-C8 -63°; C1 on C2 axial; C7 on C6 equatorial	0.00
2	C5-C6-C7-C8 71°; C1 on C2 equatorial; C7 on C6 axial	12.48
3	C5-C6-C7-C8 -175°	14.46
4	C5-C6-C7-C8 -72°	15.13

**C[C@H]1CCC[C@H](C(N)=O)C1**

conformer	shape	ΔE (kJ/mol)
1	C5-C6-C7-N8 -174°; C6-C7-N8-H22 -170°; C1 on C2 equatorial; C7 on C6 axial	0.00
2	C5-C6-C7-N8 51°; C6-C7-N8-H22 170°; C1 on C2 equatorial; C7 on C6 axial	0.03
3	C5-C6-C7-N8 126°; C6-C7-N8-H22 0°; C1 on C2 axial; C7 on C6 equatorial	2.26
4	C5-C6-C7-N8 -62°; C6-C7-N8-H22 -1°; C1 on C2 axial; C7 on C6 equatorial	7.94
5	C5-C6-C7-N8 -67°; C6-C7-N8-H22 9°; C1 on C2 equatorial; C7 on C6 axial	14.51